Relaxed molecules: calculated positions (Å); atoms in the order of the SMILES, hydrogens last

OC/C=C/C=C\C=C\Oc1ccccc1

atom	x (Å)	y (Å)	z (Å)
O1	3.44	2.32	-5.21
C2	2.42	1.36	-4.96
C3	1.29	1.93	-4.17
C4	0.93	1.48	-2.97
C5	-0.16	2.04	-2.19
C6	-0.56	1.63	-0.97
C7	0.01	0.53	-0.22
C8	-0.45	0.21	1.00
O9	0.16	-0.75	1.74
C10	-0.60	-1.39	2.70
C11	0.09	-1.90	3.79
C12	-0.61	-2.58	4.78
C13	-1.99	-2.76	4.67
C14	-2.66	-2.26	3.57
C15	-1.97	-1.58	2.57
H16	3.69	2.69	-4.37
H17	2.82	0.48	-4.45
H18	2.08	1.04	-5.95
H19	0.78	2.78	-4.61
H20	1.46	0.63	-2.55
H21	-0.68	2.88	-2.64
H22	-1.39	2.15	-0.50
H23	0.84	-0.04	-0.61
H24	-1.28	0.73	1.47
H25	1.15	-1.74	3.86
H26	-0.08	-2.97	5.63
H27	-2.53	-3.29	5.44
H28	-3.73	-2.41	3.47
H29	-2.49	-1.22	1.69

CC#C[C@H](CCl)C(=O)O

atom	x (Å)	y (Å)	z (Å)
C1	-0.81	-0.29	-3.06
C2	-0.36	-0.31	-1.67
C3	0.02	-0.32	-0.52
C4	0.43	-0.32	0.88
C5	-0.73	-0.72	1.77
Cl6	-0.18	-0.93	3.45
C7	0.91	1.08	1.24
O8	0.20	1.96	1.64
O9	2.23	1.21	1.04
H10	-0.09	-0.79	-3.70
H11	-0.92	0.74	-3.40
H12	-1.77	-0.79	-3.16
H13	1.26	-1.01	1.02
H14	-1.50	0.05	1.77
H15	-1.15	-1.67	1.44
H16	2.45	2.13	1.26

OC(O)(CF)CC1CC1

atom	x (Å)	y (Å)	z (Å)
O1	-0.30	-1.68	-0.68
C2	0.81	-0.86	-0.42
O3	1.31	-0.31	-1.62
C4	1.85	-1.74	0.22
F5	2.34	-2.63	-0.72
C6	0.45	0.32	0.48
C7	-0.63	1.19	-0.11
C8	-1.46	2.04	0.80
C9	-2.08	0.85	0.14
H10	-1.00	-1.11	-1.02
H11	1.62	-1.05	-2.15
H12	2.68	-1.14	0.58
H13	1.41	-2.32	1.04
H14	1.35	0.91	0.65
H15	0.12	-0.08	1.45
H16	-0.39	1.61	-1.07
H17	-1.26	1.98	1.86
H18	-1.74	3.02	0.46
H19	-2.29	-0.01	0.76
H20	-2.79	1.03	-0.66

C#C[C@H]1CC[C@@H](C#CC)C1

atom	x (Å)	y (Å)	z (Å)
C1	3.80	-1.67	1.12
C2	2.61	-1.48	1.11
C3	1.17	-1.24	1.08
C4	0.72	-0.09	2.02
C5	-0.50	0.56	1.33
C6	-0.76	-0.29	0.07
C7	-1.41	0.45	-1.01
C8	-1.93	1.08	-1.90
C9	-2.55	1.84	-2.98
C10	0.63	-0.82	-0.29
H11	4.85	-1.84	1.12
H12	0.66	-2.16	1.38
H13	0.50	-0.46	3.01
H14	1.53	0.63	2.12
H15	-1.38	0.59	1.97
H16	-0.28	1.58	1.03
H17	-1.39	-1.14	0.33
H18	-3.40	1.30	-3.39
H19	-2.90	2.80	-2.63
H20	-1.84	2.01	-3.79
H21	1.24	-0.02	-0.70
H22	0.61	-1.64	-1.00

CC1=C[C@H]1C(F)F

atom	x (Å)	y (Å)	z (Å)
C1	-1.74	0.14	1.00
C2	-0.62	0.51	0.11
C3	0.15	1.37	-0.45
C4	0.38	-0.06	-0.84
C5	1.57	-0.79	-0.31
F6	2.62	-0.70	-1.18
F7	1.31	-2.12	-0.18
H8	-2.19	1.02	1.45
H9	-1.40	-0.53	1.79
H10	-2.50	-0.39	0.43
H11	0.45	2.39	-0.64
H12	0.07	-0.43	-1.82
H13	1.90	-0.41	0.66

C=CO[C@H](Br)/C=C/CC

atom	x (Å)	y (Å)	z (Å)
C1	-0.88	0.37	-3.79
C2	-0.79	1.32	-2.87
O3	-0.72	1.18	-1.51
C4	-0.64	-0.11	-1.00
Br5	-2.43	-0.98	-1.06
C6	-0.20	-0.04	0.42
C7	0.81	-0.78	0.87
C8	1.33	-0.78	2.27
C9	0.62	0.16	3.23
H10	-0.96	-0.68	-3.56
H11	-0.91	0.67	-4.82
H12	-0.76	2.37	-3.12
H13	-0.01	-0.75	-1.61
H14	-0.76	0.64	1.05
H15	1.31	-1.44	0.17
H16	1.29	-1.80	2.65
H17	2.40	-0.53	2.24
H18	1.07	0.11	4.22
H19	-0.44	-0.11	3.32
H20	0.67	1.19	2.89